**Conformers (computed, gas phase, atoms numbered as in the SMILES, hydrogens last, ±0.1 kcal/mol)**

**O=C(N[C@]1(C(F)(F)F)CCC[C@H]2CSC[C@@H]2S1)[C@@H]1CCCNC1**

conformer	shape	ΔE (kcal/mol)
1	O1-C2-N3-C4 5°; C2-N3-C4-C5 98°; N3-C4-C5-F6 53°; O1-C2-C18-C19 -102°; hydrogen bond N3-H···N22 2.02 Å	0.00
2	O1-C2-N3-C4 3°; C2-N3-C4-C5 84°; N3-C4-C5-F6 -62°; O1-C2-C18-C19 -160°; C2 on C18 equatorial	2.81
3	O1-C2-N3-C4 -14°; C2-N3-C4-C5 159°; N3-C4-C5-F6 -70°; O1-C2-C18-C19 92°	3.03
4	O1-C2-N3-C4 -11°; C2-N3-C4-C5 -174°; N3-C4-C5-F6 -175°; O1-C2-C18-C19 -161°; C2 on C18 equatorial	3.45
5	O1-C2-N3-C4 -4°; C2-N3-C4-C5 89°; N3-C4-C5-F6 175°; O1-C2-C18-C19 122°	4.66

**O/C=C\c1cccc(CCO)c1**

conformer	shape	ΔE (kcal/mol)
1	H13-O1-C2-C3 -1°; C2-C3-C4-C5 138°; C7-C8-C9-C10 -98°; C8-C9-C10-O11 -63°; C9-C10-O11-H23 -177°	0.00
2	H13-O1-C2-C3 -5°; C2-C3-C4-C5 -41°; C7-C8-C9-C10 -84°; C8-C9-C10-O11 -62°; C9-C10-O11-H23 60°	0.19
3	H13-O1-C2-C3 5°; C2-C3-C4-C5 -139°; C7-C8-C9-C10 -80°; C8-C9-C10-O11 -63°; C9-C10-O11-H23 60°	0.24
4	H13-O1-C2-C3 -5°; C2-C3-C4-C5 -42°; C7-C8-C9-C10 92°; C8-C9-C10-O11 -62°; C9-C10-O11-H23 60°	0.25
5	H13-O1-C2-C3 -5°; C2-C3-C4-C5 144°; C7-C8-C9-C10 -76°; C8-C9-C10-O11 -59°; C9-C10-O11-H23 65°	0.41

**C=C/C=C/CCN**

conformer	shape	ΔE (kcal/mol)
1	C1-C2-C3-C4 180°; C3-C4-C5-C6 -113°; C4-C5-C6-N7 66°; C5-C6-N7-H17 -178°	0.00
2	C1-C2-C3-C4 -180°; C3-C4-C5-C6 113°; C4-C5-C6-N7 -64°; C5-C6-N7-H17 -63°	0.12
3	C1-C2-C3-C4 179°; C3-C4-C5-C6 -117°; C4-C5-C6-N7 -178°; C5-C6-N7-H17 -59°	0.79
4	C1-C2-C3-C4 -180°; C3-C4-C5-C6 -117°; C4-C5-C6-N7 -179°; C5-C6-N7-H17 -178°	0.87
5	C1-C2-C3-C4 180°; C3-C4-C5-C6 111°; C4-C5-C6-N7 61°; C5-C6-N7-H17 -72°	0.88

**CN(c1ccccc1[Si](C)(C)C)[C@H]1CCC[C@H]2CC[C@](C)(CN)[C@H]21**

conformer	shape	ΔE (kcal/mol)
1	C1-N2-C3-C4 -74°; C7-C8-Si9-C10 -94°; C1-N2-C13-C14 28°; C19-C20-C22-N23 -65°; C20-C22-N23-H58 156°; N2 on C13 equatorial; C18 on C17 equatorial; C20 on C24 axial	0.00
2	C1-N2-C3-C4 -69°; C7-C8-Si9-C10 0°; C1-N2-C13-C14 173°; C19-C20-C22-N23 167°; C20-C22-N23-H58 54°	0.58
3	C1-N2-C3-C4 -71°; C7-C8-Si9-C10 19°; C1-N2-C13-C14 171°; C19-C20-C22-N23 59°; C20-C22-N23-H58 77°	0.73
4	C1-N2-C3-C4 -75°; C7-C8-Si9-C10 139°; C1-N2-C13-C14 22°; C19-C20-C22-N23 -58°; C20-C22-N23-H58 -156°; N2 on C13 equatorial; C18 on C17 equatorial; C20 on C24 axial	0.91
5	C1-N2-C3-C4 123°; C7-C8-Si9-C10 -93°; C1-N2-C13-C14 160°; C19-C20-C22-N23 63°; C20-C22-N23-H58 -75°; N2 on C13 equatorial; C18 on C17 equatorial; C20 on C24 axial	2.71

**CN(c1ccccc1[Si](C)(C)C)[C@H]1CCC[C@H]2CC[C@](C)(CN)[C@@H]21**

conformer	shape	ΔE (kcal/mol)
1	C1-N2-C3-C4 -18°; C7-C8-Si9-C10 -109°; C1-N2-C13-C14 -71°; C19-C20-C22-N23 -59°; C20-C22-N23-H58 160°; N2 on C13 equatorial; C18 on C17 equatorial; C20 on C24 equatorial	0.00
2	C1-N2-C3-C4 -12°; C7-C8-Si9-C10 20°; C1-N2-C13-C14 -65°; C19-C20-C22-N23 64°; C20-C22-N23-H58 -52°; N2 on C13 equatorial; C18 on C17 equatorial; C20 on C24 equatorial	1.32
3	C1-N2-C3-C4 140°; C7-C8-Si9-C10 -102°; C1-N2-C13-C14 -63°; C19-C20-C22-N23 165°; C20-C22-N23-H58 -72°; N2 on C13 equatorial; C18 on C17 equatorial; C20 on C24 equatorial	1.71
4	C1-N2-C3-C4 -116°; C7-C8-Si9-C10 -35°; C1-N2-C13-C14 60°; C19-C20-C22-N23 64°; C20-C22-N23-H58 -56°; N2 on C13 equatorial; C18 on C17 equatorial; C20 on C24 equatorial	1.73
5	C1-N2-C3-C4 111°; C7-C8-Si9-C10 -164°; C1-N2-C13-C14 -45°; C19-C20-C22-N23 59°; C20-C22-N23-H58 64°; N2 on C13 equatorial; C18 on C17 equatorial; C20 on C24 equatorial	2.08

**CSc1nc(OCC#N)no1**

conformer	shape	ΔE (kcal/mol)
1	C1-S2-C3-N4 0°; N4-C5-O6-C7 -180°; C5-O6-C7-C8 -179°	0.00
2	C1-S2-C3-N4 -2°; N4-C5-O6-C7 177°; C5-O6-C7-C8 -76°	0.06
3	C1-S2-C3-N4 179°; N4-C5-O6-C7 -177°; C5-O6-C7-C8 75°	0.93
4	C1-S2-C3-N4 3°; N4-C5-O6-C7 -4°; C5-O6-C7-C8 -71°	1.02
5	C1-S2-C3-N4 180°; N4-C5-O6-C7 -180°; C5-O6-C7-C8 -180°	1.06